**Bond lengths and angles of CP(C)[C@H](F)CC(F)F, calculated (gas phase, atoms numbered as in the SMILES, hydrogens last)**

bond	length (Å)
C1-P2	1.833
P2-C3	1.835
P2-C4	1.852
C4-F5	1.405
C4-C6	1.514
C6-C7	1.505
C7-F8	1.361
C7-F9	1.359

angle	value (degrees)
C1-P2-C3	99.6
C1-P2-C4	98.4
C3-P2-C4	99.4
P2-C4-F5	112.1
P2-C4-C6	112.6
F5-C4-C6	107.8
C4-C6-C7	112.1
C6-C7-F8	109.9
C6-C7-F9	109.5
F8-C7-F9	107.0